Conformers of CC(C)(C)[C@@H]1CCC[C@@H](CO)C1 (computed, isolated molecules, atoms numbered as in the SMILES, hydrogens last, machine-learned potential, ±0.4 kJ/mol)

conformer,shape,relative energy (kJ/mol)
1,C1-C2-C5-C6 63°; C8-C9-C10-O11 -60°; C9-C10-O11-H32 -60°; C2 on C5 equatorial; C10 on C9 axial,0.0
2,C1-C2-C5-C6 -57°; C8-C9-C10-O11 -175°; C9-C10-O11-H32 -179°; C2 on C5 equatorial; C10 on C9 axial,0.0
3,C1-C2-C5-C6 61°; C8-C9-C10-O11 64°; C9-C10-O11-H32 -180°; C2 on C5 equatorial; C10 on C9 axial,7.1
4,C1-C2-C5-C6 73°; C8-C9-C10-O11 -173°; C9-C10-O11-H32 67°,14.6
5,C1-C2-C5-C6 175°; C8-C9-C10-O11 60°; C9-C10-O11-H32 -67°,14.9